Bond dissociation enthalpies, computed (isolated molecules, 298.15 K, some bonds left out, from a machine-learned potential, ±0.02 eV)

N#CC(N)C(=O)OCN

bond,radicals formed,bond dissociation enthalpy (eV)
C-C,[C]#N + N[CH]C(=O)OCN,4.120
C-N,N#C[CH]C(=O)OCN + amino radical ([NH2]),3.280
C-C,N#C[CH]N + NCO[C]=O,3.155
C-O,N#CC(N)[C]=O + NC[O],4.401
C-N,[CH2]OC(=O)C(N)C#N + amino radical ([NH2]),4.016
C-H,N#C[C](N)C(=O)OCN + hydrogen atom ([H]),3.213
N-H,N#CC([NH])C(=O)OCN + hydrogen atom ([H]),4.489
C-H,N#CC(N)C(=O)O[CH]N + hydrogen atom ([H]),4.267
N-H,N#CC(N)C(=O)OC[NH] + hydrogen atom ([H]),4.583

N#CC(N)C(=O)OCS

bond,radicals formed,bond dissociation enthalpy (eV)
C-C,[C]#N + N[CH]C(=O)OCS,4.093
C-N,N#C[CH]C(=O)OCS + amino radical ([NH2]),3.262
C-C,N#C[CH]N + O=[C]OCS,3.179
C-O,N#CC(N)[C]=O + [O]CS,4.336
C-S,[CH2]OC(=O)C(N)C#N + sulfanyl radical ([SH]),3.250
C-H,N#C[C](N)C(=O)OCS + hydrogen atom ([H]),3.174
N-H,N#CC([NH])C(=O)OCS + hydrogen atom ([H]),4.481
C-H,N#CC(N)C(=O)O[CH]S + hydrogen atom ([H]),4.229
S-H,N#CC(N)C(=O)OC[S] + hydrogen atom ([H]),3.814

N#CCOC(=O)C(N)F

bond,radicals formed,bond dissociation enthalpy (eV)
C-C,[C]#N + [CH2]OC(=O)C(N)F,4.935
C-O,[CH2]C#N + NC(F)C([O])=O,3.393
C-O,N#CC[O] + NC(F)[C]=O,4.327
C-C,N#CCO[C]=O + N[CH]F,3.946
C-N,N#CCOC(=O)[CH]F + amino radical ([NH2]),3.834
C-H,N#C[CH]OC(=O)C(N)F + hydrogen atom ([H]),3.955
C-H,N#CCOC(=O)[C](N)F + hydrogen atom ([H]),3.774
N-H,N#CCOC(=O)C([NH])F + hydrogen atom ([H]),4.618